Geometry of FC(F)(F)Oc1cnno1, C3HF3N2O2 (computed, isolated molecules, Å, at the energy minimum):

11
FC(F)(F)Oc1cnno1
F -1.4589 -1.1003 -1.1061
F 0.5626 -1.0052 -1.8134
C 0.1077 0.5941 0.3875
O 0.2806 1.6968 1.0792
F -0.9743 0.1274 -2.8047
C 0.4162 -0.4993 1.1289
O -0.3284 0.8042 -0.8683
N 0.7462 1.2373 2.3901
C -0.5476 -0.3015 -1.6429
H 0.3951 -1.5451 0.8980
N 0.8007 -0.0084 2.3517

Rotational constants (GHz): 3.648, 0.861, 0.792